Computed isomers (isolated molecules, 298.15 K, ±0.008 eV):

C7H9NO2:

| isomer | relative enthalpy (eV) |
| --- | --- |
| CC(=O)/C=C/[C@@H](O)CC#N | 0.022 |
| CC(=O)/C=C\[C@@H](O)CC#N | 0.000 |

C4H5ClS:

| isomer | relative enthalpy (eV) |
| --- | --- |
| S/C=C\C=C\Cl | 0.038 |
| S/C=C/C=C/Cl | 0.033 |
| S/C=C\C=C/Cl | 0.008 |
| S/C=C/C=C\Cl | 0.000 |